## Proton affinities of CN(C)C1COC(N)C1, computed (isolated molecules, 298.15 K, ±2 kJ/mol)

ion formed: atom | proton affinity (kJ/mol)
- C[NH+](C)C1COC(N)C1: N | 988.4
- CN(C)C1COC([NH3+])C1: N | 965.6